Reaction energies, computed (gas phase, 298.15 K, from a machine-learned potential, ±4 kJ/mol):

reaction: type; reaction enthalpy (kJ/mol); Gibbs energy of reaction (kJ/mol)
- Clc1cncc(Br)c1Cc1ccccc1 + Cl -> Brc1cnccc1Cc1ccccc1 + ClCl: reverse of the chlorination of the aromatic ring; 116; 112
- Clc1cc(Cc2ccccc2)c(Br)cn1 + Cl -> Brc1cnccc1Cc1ccccc1 + ClCl: reverse of the chlorination of the aromatic ring; 127; 125